Conformers, computed (gas phase, atoms numbered as in the SMILES, hydrogens last, from a machine-learned potential, ±0.1 kcal/mol):

**C=C/C=C\OCC(=C)c1ccc(N)cc1**

conformer: shape | relative energy (kcal/mol)
1: C1-C2-C3-C4 -178°; C3-C4-O5-C6 -152°; C4-O5-C6-C7 65°; O5-C6-C7-C8 -132°; C6-C7-C9-C10 -152° | 0.00
2: C1-C2-C3-C4 180°; C3-C4-O5-C6 -171°; C4-O5-C6-C7 78°; O5-C6-C7-C8 6°; C6-C7-C9-C10 148° | 0.36
3: C1-C2-C3-C4 179°; C3-C4-O5-C6 -172°; C4-O5-C6-C7 174°; O5-C6-C7-C8 103°; C6-C7-C9-C10 26° | 0.91
4: C1-C2-C3-C4 179°; C3-C4-O5-C6 171°; C4-O5-C6-C7 167°; O5-C6-C7-C8 104°; C6-C7-C9-C10 29° | 0.99
5: C1-C2-C3-C4 178°; C3-C4-O5-C6 166°; C4-O5-C6-C7 171°; O5-C6-C7-C8 -5°; C6-C7-C9-C10 137° | 1.28

**C=C/C=C/OCC(=C)c1ccccc1**

1: C1-C2-C3-C4 180°; C3-C4-O5-C6 -2°; C4-O5-C6-C7 -176°; O5-C6-C7-C8 -126°; C6-C7-C9-C10 25° | 0.00
2: C1-C2-C3-C4 -179°; C3-C4-O5-C6 0°; C4-O5-C6-C7 179°; O5-C6-C7-C8 101°; C6-C7-C9-C10 27° | 0.09
3: C1-C2-C3-C4 -179°; C3-C4-O5-C6 1°; C4-O5-C6-C7 -180°; O5-C6-C7-C8 2°; C6-C7-C9-C10 -137° | 0.13
4: C1-C2-C3-C4 179°; C3-C4-O5-C6 2°; C4-O5-C6-C7 69°; O5-C6-C7-C8 -141°; C6-C7-C9-C10 -148° | 0.19
5: C1-C2-C3-C4 179°; C3-C4-O5-C6 -6°; C4-O5-C6-C7 80°; O5-C6-C7-C8 12°; C6-C7-C9-C10 146° | 0.35

**C=CCC(=C)CO/C=C/C**

1: C1-C2-C3-C4 112°; C2-C3-C4-C5 116°; C3-C4-C6-O7 -55°; C4-C6-O7-C8 177°; C6-O7-C8-C9 1° | 0.00
2: C1-C2-C3-C4 119°; C2-C3-C4-C5 114°; C3-C4-C6-O7 -179°; C4-C6-O7-C8 179°; C6-O7-C8-C9 1° | 0.48
3: C1-C2-C3-C4 -110°; C2-C3-C4-C5 -111°; C3-C4-C6-O7 44°; C4-C6-O7-C8 73°; C6-O7-C8-C9 0° | 0.58
4: C1-C2-C3-C4 117°; C2-C3-C4-C5 -11°; C3-C4-C6-O7 178°; C4-C6-O7-C8 -179°; C6-O7-C8-C9 0° | 0.91

**C=CCC(=C)CO/C=C\C**

1: C1-C2-C3-C4 114°; C2-C3-C4-C5 116°; C3-C4-C6-O7 -50°; C4-C6-O7-C8 -66°; C6-O7-C8-C9 160° | 0.00
2: C1-C2-C3-C4 116°; C2-C3-C4-C5 -11°; C3-C4-C6-O7 50°; C4-C6-O7-C8 67°; C6-O7-C8-C9 -159° | 0.37
3: C1-C2-C3-C4 118°; C2-C3-C4-C5 108°; C3-C4-C6-O7 172°; C4-C6-O7-C8 -80°; C6-O7-C8-C9 165° | 0.66
4: C1-C2-C3-C4 -110°; C2-C3-C4-C5 -116°; C3-C4-C6-O7 53°; C4-C6-O7-C8 -176°; C6-O7-C8-C9 169° | 0.74
5: C1-C2-C3-C4 -15°; C2-C3-C4-C5 106°; C3-C4-C6-O7 -55°; C4-C6-O7-C8 -67°; C6-O7-C8-C9 176° | 0.80

**C=CCC(=C)CO/C=C/N(C)C**

1: C1-C2-C3-C4 111°; C2-C3-C4-C5 114°; C3-C4-C6-O7 -56°; C4-C6-O7-C8 177°; C6-O7-C8-C9 3° | 0.00
2: C1-C2-C3-C4 118°; C2-C3-C4-C5 -11°; C3-C4-C6-O7 54°; C4-C6-O7-C8 -179°; C6-O7-C8-C9 3° | 0.50
3: C1-C2-C3-C4 -116°; C2-C3-C4-C5 12°; C3-C4-C6-O7 -52°; C4-C6-O7-C8 177°; C6-O7-C8-C9 6° | 0.50
4: C1-C2-C3-C4 119°; C2-C3-C4-C5 109°; C3-C4-C6-O7 176°; C4-C6-O7-C8 -180°; C6-O7-C8-C9 -4° | 0.51
5: C1-C2-C3-C4 112°; C2-C3-C4-C5 118°; C3-C4-C6-O7 -52°; C4-C6-O7-C8 168°; C6-O7-C8-C9 142° | 0.53

**C=CCC(=C)CO/C=C/OC(C)=O**

1: C1-C2-C3-C4 -119°; C2-C3-C4-C5 -116°; C3-C4-C6-O7 178°; C4-C6-O7-C8 179°; C6-O7-C8-C9 1° | 0.00
2: C1-C2-C3-C4 118°; C2-C3-C4-C5 -12°; C3-C4-C6-O7 55°; C4-C6-O7-C8 -177°; C6-O7-C8-C9 -1° | 0.02
3: C1-C2-C3-C4 117°; C2-C3-C4-C5 -11°; C3-C4-C6-O7 42°; C4-C6-O7-C8 72°; C6-O7-C8-C9 -1° | 0.17
4: C1-C2-C3-C4 119°; C2-C3-C4-C5 119°; C3-C4-C6-O7 -171°; C4-C6-O7-C8 80°; C6-O7-C8-C9 -6° | 0.67
5: C1-C2-C3-C4 -124°; C2-C3-C4-C5 92°; C3-C4-C6-O7 54°; C4-C6-O7-C8 -177°; C6-O7-C8-C9 -1° | 1.02